Computed acidities (isolated molecules, 298.15 K, machine-learned potential, ±3 kJ/mol):

**CS(=O)(=O)c1cccc(Oc2nncnc2S(N)(=O)=O)c1**

| ion formed | atom | deprotonation enthalpy (kJ/mol) |
| --- | --- | --- |
| CS(=O)(=O)c1cccc(Oc2nncnc2S([NH-])(=O)=O)c1 | N | 1358 |
| [CH2-]S(=O)(=O)c1cccc(Oc2nncnc2S(N)(=O)=O)c1 | C | 1498 |

**CS(=O)(=O)c1cccc(S(C)(=O)=O)c1Cl**

| ion formed | atom | deprotonation enthalpy (kJ/mol) |
| --- | --- | --- |
| [CH2-]S(=O)(=O)c1cccc(S(C)(=O)=O)c1Cl | C | 1473 |

**CS(=O)(=O)c1cccc2c1CC(C#Cc1cc[nH]n1)CC2**

| ion formed | atom | deprotonation enthalpy (kJ/mol) |
| --- | --- | --- |
| CS(=O)(=O)c1cccc2c1CC(C#Cc1cc[n-]n1)CC2 | N | 1417 |
| [CH2-]S(=O)(=O)c1cccc2c1CC(C#Cc1cc[nH]n1)CC2 | C | 1518 |

**CS(=O)(=O)c1cccc2c1OCN2**

| ion formed | atom | deprotonation enthalpy (kJ/mol) |
| --- | --- | --- |
| CS(=O)(=O)c1cccc2c1OC[N-]2 | N | 1432 |
| [CH2-]S(=O)(=O)c1cccc2c1OCN2 | C | 1525 |